## Conformers, calculated (isolated molecules, atoms numbered as in the SMILES, hydrogens last, ±0.4 kJ/mol)

### CO/C(C[N+](=O)[O-])=N\Cc1ccc(N)cc1

conformer: shape, relative energy (kJ/mol)
1: C1-O2-C3-C4 1°; O2-C3-C4-N5 -75°; C3-C4-N5-O6 176°; C3-N8-C9-C10 -84°; N8-C9-C10-C11 111°, 0.00
2: C1-O2-C3-C4 3°; O2-C3-C4-N5 -72°; C3-C4-N5-O6 -13°; C3-N8-C9-C10 -84°; N8-C9-C10-C11 108°, 0.36
3: C1-O2-C3-C4 2°; O2-C3-C4-N5 -73°; C3-C4-N5-O6 170°; C3-N8-C9-C10 -176°; N8-C9-C10-C11 150°, 1.21
4: C1-O2-C3-C4 4°; O2-C3-C4-N5 -81°; C3-C4-N5-O6 -172°; C3-N8-C9-C10 82°; N8-C9-C10-C11 -108°, 1.62
5: C1-O2-C3-C4 -25°; O2-C3-C4-N5 75°; C3-C4-N5-O6 -159°; C3-N8-C9-C10 -75°; N8-C9-C10-C11 169°, 1.70

### C[Si](C)(C)c1cnc(C(=O)O)cc1Br

1: C1-Si2-C5-C6 -119°; N7-C8-C9-O10 180°; C8-C9-O11-H25 0°; hydrogen bond O11-H···N7 1.98 Å, 0.00
2: C1-Si2-C5-C6 0°; N7-C8-C9-O10 -180°; C8-C9-O11-H25 -180°, 15.13
3: C1-Si2-C5-C6 0°; N7-C8-C9-O10 0°; C8-C9-O11-H25 -180°, 20.37

### Nc1ccc(/C=C/C=N/c2ccc(F)cc2)cc1

1: H19-N1-C2-C3 -25°; C4-C5-C6-C7 177°; C6-C7-C8-N9 -180°; C8-N9-C10-C11 40°, 0.00
2: H19-N1-C2-C3 -25°; C4-C5-C6-C7 -179°; C6-C7-C8-N9 -3°; C8-N9-C10-C11 140°, 11.18

### CC(C)[C@H]1C[C@H](NCCO)C[C@@H]1NN

1: C1-C2-C4-C5 -50°; C5-C6-N7-C8 159°; C6-N7-C8-C9 83°; N7-C8-C9-O10 45°; C8-C9-O10-H31 -29°; hydrogen bond O10-H···N7 2.12 Å, 0.00
2: C1-C2-C4-C5 66°; C5-C6-N7-C8 172°; C6-N7-C8-C9 172°; N7-C8-C9-O10 -58°; C8-C9-O10-H31 40°; hydrogen bond O10-H···N7 2.24 Å, 2.17
3: C1-C2-C4-C5 178°; C5-C6-N7-C8 66°; C6-N7-C8-C9 52°; N7-C8-C9-O10 57°; C8-C9-O10-H31 -77°, 2.95
4: C1-C2-C4-C5 66°; C5-C6-N7-C8 73°; C6-N7-C8-C9 -171°; N7-C8-C9-O10 -56°; C8-C9-O10-H31 81°, 4.63
5: C1-C2-C4-C5 66°; C5-C6-N7-C8 173°; C6-N7-C8-C9 -171°; N7-C8-C9-O10 61°; C8-C9-O10-H31 70°, 7.56

### CC(C)[C@H]1C[C@@H](NCCO)C[C@H]1NN

1: C1-C2-C4-C5 60°; C5-C6-N7-C8 -75°; C6-N7-C8-C9 174°; N7-C8-C9-O10 -60°; C8-C9-O10-H31 46°, 0.00
2: C1-C2-C4-C5 56°; C5-C6-N7-C8 -64°; C6-N7-C8-C9 -59°; N7-C8-C9-O10 -56°; C8-C9-O10-H31 -180°; hydrogen bond N14-H···N7 2.21 Å, 11.07
3: C1-C2-C4-C5 50°; C5-C6-N7-C8 -166°; C6-N7-C8-C9 -90°; N7-C8-C9-O10 -52°; C8-C9-O10-H31 39°; hydrogen bond O10-H···N7 2.20 Å, 13.60
4: C1-C2-C4-C5 67°; C5-C6-N7-C8 -62°; C6-N7-C8-C9 -168°; N7-C8-C9-O10 56°; C8-C9-O10-H31 -39°; hydrogen bond O10-H···N7 2.22 Å, 16.05
5: C1-C2-C4-C5 47°; C5-C6-N7-C8 -63°; C6-N7-C8-C9 173°; N7-C8-C9-O10 -62°; C8-C9-O10-H31 -71°, 21.23

### CC(C)[C@H]1C[C@@H](NCCO)C[C@@H]1NN

1: C1-C2-C4-C5 177°; C5-C6-N7-C8 -62°; C6-N7-C8-C9 -167°; N7-C8-C9-O10 56°; C8-C9-O10-H31 -39°; hydrogen bond O10-H···N7 2.22 Å, 0.00
2: C1-C2-C4-C5 179°; C5-C6-N7-C8 -75°; C6-N7-C8-C9 172°; N7-C8-C9-O10 58°; C8-C9-O10-H31 -79°, 7.42
3: C1-C2-C4-C5 167°; C5-C6-N7-C8 -172°; C6-N7-C8-C9 -170°; N7-C8-C9-O10 57°; C8-C9-O10-H31 -40°; hydrogen bond O10-H···N7 2.24 Å, 8.66
4: C1-C2-C4-C5 64°; C5-C6-N7-C8 -168°; C6-N7-C8-C9 -172°; N7-C8-C9-O10 -57°; C8-C9-O10-H31 81°, 10.43
5: C1-C2-C4-C5 64°; C5-C6-N7-C8 -65°; C6-N7-C8-C9 175°; N7-C8-C9-O10 -63°; C8-C9-O10-H31 -70°, 11.05